Conformers, calculated (gas phase, atoms numbered as in the SMILES, hydrogens last, ±0.1 kcal/mol)

**O=C(CS)c1ccc2c(n1)[C@@H](Cc1cccnn1)CCC2**

| conformer | shape | energy above the lowest (kcal/mol) |
| --- | --- | --- |
| 1 | O1-C2-C3-S4 104°; C2-C3-S4-H24 66°; O1-C2-C5-C6 -7°; C9-C11-C12-C13 55°; C11-C12-C13-C14 -172° | 0.00 |
| 2 | O1-C2-C3-S4 103°; C2-C3-S4-H24 79°; O1-C2-C5-C6 -3°; C9-C11-C12-C13 65°; C11-C12-C13-C14 -81° | 0.38 |
| 3 | O1-C2-C3-S4 41°; C2-C3-S4-H24 -44°; O1-C2-C5-C6 13°; C9-C11-C12-C13 -75°; C11-C12-C13-C14 130° | 1.02 |
| 4 | O1-C2-C3-S4 -9°; C2-C3-S4-H24 14°; O1-C2-C5-C6 0°; C9-C11-C12-C13 -170°; C11-C12-C13-C14 81° | 1.23 |
| 5 | O1-C2-C3-S4 -104°; C2-C3-S4-H24 -72°; O1-C2-C5-C6 2°; C9-C11-C12-C13 -175°; C11-C12-C13-C14 -141° | 1.34 |

**O=C(CSc1ccc2ccccc2c1)c1nnc(F)s1**

| conformer | shape | energy above the lowest (kcal/mol) |
| --- | --- | --- |
| 1 | O1-C2-C3-S4 80°; C2-C3-S4-C5 61°; C3-S4-C5-C6 81°; O1-C2-C15-N16 170° | 0.00 |
| 2 | O1-C2-C3-S4 75°; C2-C3-S4-C5 43°; C3-S4-C5-C6 -105°; O1-C2-C15-N16 166° | 0.77 |
| 3 | O1-C2-C3-S4 -95°; C2-C3-S4-C5 66°; C3-S4-C5-C6 68°; O1-C2-C15-N16 -171° | 0.81 |
| 4 | O1-C2-C3-S4 97°; C2-C3-S4-C5 -66°; C3-S4-C5-C6 98°; O1-C2-C15-N16 171° | 1.38 |
| 5 | O1-C2-C3-S4 97°; C2-C3-S4-C5 -72°; C3-S4-C5-C6 93°; O1-C2-C15-N16 171° | 1.40 |